Geometry, calculated (gas phase, Å, at the energy minimum):

**CO[C@@H]1[C@@H]2CC[C@@H](CO)[C@@H]2CCC[C@@H]2CNCC[C@@]21OC(F)(F)F, C17H28F3NO3**

Rotational constants (GHz): 0.329, 0.194, 0.163

52
CO[C@@H]1[C@@H]2CC[C@@H](CO)[C@@H]2CCC[C@@H]2CNCC[C@@]21OC(F)(F)F
C -0.11 -2.52 2.08
O 0.40 -1.56 1.17
C -0.58 -0.69 0.62
C -0.57 -0.75 -0.91
C -0.93 -2.19 -1.38
C -0.03 -2.49 -2.59
C 0.43 -1.12 -3.07
C -0.62 -0.45 -3.93
O -0.73 -1.19 -5.14
C 0.67 -0.35 -1.76
C 2.06 -0.67 -1.17
C 2.72 0.48 -0.42
C 2.08 0.90 0.90
C 0.71 1.58 0.75
C 0.69 2.93 1.47
N 0.79 2.74 2.91
C -0.38 2.03 3.41
C -0.43 0.65 2.77
C -0.47 0.72 1.25
O -1.62 1.52 0.78
C -2.90 1.20 0.95
F -3.62 2.30 0.78
F -3.34 0.30 0.06
F -3.20 0.70 2.16
H 0.71 -3.19 2.31
H -0.47 -2.05 3.00
H -0.93 -3.09 1.63
H -1.57 -1.06 0.92
H -1.38 -0.09 -1.23
H -0.75 -2.91 -0.58
H -1.98 -2.25 -1.63
H -0.54 -3.05 -3.37
H 0.84 -3.08 -2.27
H 1.35 -1.18 -3.66
H -0.31 0.58 -4.14
H -1.58 -0.42 -3.42
H -1.43 -0.81 -5.67
H 0.64 0.72 -1.98
H 2.00 -1.55 -0.53
H 2.71 -0.93 -2.01
H 3.76 0.19 -0.21
H 2.78 1.35 -1.08
H 2.02 0.03 1.56
H 2.75 1.61 1.40
H 0.52 1.78 -0.30
H 1.55 3.51 1.13
H -0.22 3.48 1.19
H 0.89 3.63 3.37
H -1.31 2.57 3.20
H -0.29 1.93 4.49
H 0.48 0.12 3.04
H -1.28 0.09 3.16

**COc1sccc1CS[C@@H]1CCC[C@@H]2CCNC[C@H]21, C15H23NOS2**

Rotational constants (GHz): 0.376, 0.293, 0.269

42
COc1sccc1CS[C@@H]1CCC[C@@H]2CCNC[C@H]21
C 1.23 0.57 -3.63
O 1.42 1.26 -2.41
C 0.31 1.79 -1.85
S -1.27 1.64 -2.55
C -1.97 2.51 -1.24
C -1.03 2.88 -0.32
C 0.29 2.46 -0.66
C 1.49 2.64 0.21
S 1.34 1.91 1.87
C 1.16 0.12 1.55
C 2.28 -0.41 0.67
C 2.19 -1.93 0.50
C 0.82 -2.32 -0.05
C -0.30 -1.82 0.85
C -1.68 -2.20 0.31
C -2.78 -1.66 1.21
N -2.69 -0.22 1.46
C -1.37 0.15 1.95
C -0.23 -0.30 1.04
H 2.21 0.23 -3.94
H 0.82 1.23 -4.39
H 0.57 -0.29 -3.50
H -3.03 2.71 -1.24
H -1.27 3.42 0.58
H 2.38 2.26 -0.29
H 1.66 3.70 0.42
H 1.28 -0.29 2.56
H 3.24 -0.12 1.09
H 2.21 0.05 -0.32
H 2.98 -2.28 -0.15
H 2.33 -2.41 1.48
H 0.70 -1.88 -1.05
H 0.75 -3.40 -0.17
H -0.18 -2.28 1.84
H -1.79 -1.78 -0.69
H -1.76 -3.28 0.22
H -2.74 -2.16 2.18
H -3.77 -1.87 0.78
H -2.86 0.28 0.60
H -1.24 -0.30 2.94
H -1.34 1.23 2.08
H -0.38 0.16 0.06

**COc1sccc1CS[C@@H]1CCC[C@H]2CCNC[C@H]21, C15H23NOS2**

Rotational constants (GHz): 0.578, 0.168, 0.161

42
COc1sccc1CS[C@@H]1CCC[C@H]2CCNC[C@H]21
C 5.33 -1.03 -0.09
O 4.23 -0.81 -0.96
C 3.30 -1.77 -1.01
S 3.49 -3.33 -0.28
C 1.95 -3.83 -0.86
C 1.34 -2.84 -1.57
C 2.11 -1.65 -1.67
C 1.67 -0.39 -2.34
S 1.06 0.89 -1.21
C -0.26 -0.02 -0.34
C -1.44 -0.34 -1.25
C -2.23 0.91 -1.63
C -2.70 1.65 -0.39
C -1.52 2.03 0.51
C -1.96 2.75 1.79
C -2.61 1.81 2.79
N -1.68 0.73 3.10
C -1.38 -0.07 1.91
C -0.67 0.80 0.88
H 5.96 -0.15 -0.15
H 5.89 -1.91 -0.40
H 4.98 -1.16 0.94
H 1.59 -4.82 -0.63
H 0.36 -2.95 -2.02
H 0.92 -0.60 -3.10
H 2.51 0.09 -2.85
H 0.20 -0.95 0.00
H -1.10 -0.86 -2.15
H -2.10 -1.04 -0.73
H -1.60 1.56 -2.23
H -3.09 0.63 -2.25
H -3.41 1.02 0.16
H -3.24 2.56 -0.66
H -0.89 2.71 -0.07
H -2.66 3.56 1.53
H -1.09 3.20 2.26
H -3.56 1.43 2.38
H -2.84 2.34 3.71
H -2.07 0.13 3.82
H -0.73 -0.89 2.20
H -2.29 -0.51 1.48
H 0.24 1.16 1.37

**C#CCC(=O)c1cccc(S)c1, C10H8OS**

Rotational constants (GHz): 1.667, 0.453, 0.385

20
C#CCC(=O)c1cccc(S)c1
C 2.78 -2.33 -0.74
C 1.93 -2.26 0.12
C 0.89 -2.18 1.14
C -0.39 -1.55 0.60
O -1.40 -2.22 0.52
C -0.38 -0.11 0.22
C 0.75 0.69 0.37
C 0.69 2.04 0.02
C -0.48 2.58 -0.48
C -1.62 1.78 -0.64
S -3.08 2.53 -1.28
C -1.56 0.44 -0.28
H 3.52 -2.39 -1.49
H 0.63 -3.18 1.48
H 1.25 -1.61 1.99
H 1.68 0.28 0.74
H 1.56 2.66 0.13
H -0.52 3.62 -0.76
H -3.83 1.43 -1.28
H -2.42 -0.21 -0.38

**C=C[C@@H](C)CCO, C6H12O**

Rotational constants (GHz): 3.157, 2.094, 1.393

19
C=C[C@@H](C)CCO
C 2.10 0.37 0.89
C 1.20 -0.39 0.27
C 0.15 0.12 -0.67
C 0.36 -0.49 -2.06
C -1.27 -0.16 -0.18
C -1.63 0.52 1.14
O -1.04 -0.09 2.27
H 2.13 1.44 0.75
H 2.84 -0.06 1.55
H 1.20 -1.46 0.44
H 0.27 1.21 -0.75
H 0.26 -1.58 -2.01
H 1.35 -0.26 -2.44
H -0.38 -0.12 -2.76
H -1.42 -1.24 -0.07
H -1.97 0.18 -0.94
H -2.70 0.46 1.30
H -1.36 1.58 1.09
H -0.09 -0.02 2.18

**OB(O)[C@@]12N[C@@H]3OCCC[C@@H]3[C@@H]1CCCO2, C10H18BNO4**

Rotational constants (GHz): 0.898, 0.442, 0.371

34
OB(O)[C@@]12N[C@@H]3OCCC[C@@H]3[C@@H]1CCCO2
O -1.83 3.07 -0.51
B -1.30 2.23 0.43
O -1.34 2.57 1.74
C -0.55 0.91 -0.04
N 0.82 1.26 -0.38
C 1.74 0.63 0.55
O 3.05 0.55 0.03
C 3.18 -0.33 -1.07
C 2.74 -1.73 -0.70
C 1.27 -1.70 -0.30
C 1.05 -0.70 0.84
C -0.40 -0.23 1.00
C -1.50 -1.29 0.81
C -2.77 -0.59 0.35
C -2.53 -0.00 -1.04
O -1.18 0.41 -1.25
H -1.75 2.68 -1.39
H -1.75 3.43 1.87
H 0.99 2.24 -0.51
H 1.86 1.20 1.47
H 2.59 0.04 -1.92
H 4.24 -0.30 -1.34
H 2.89 -2.40 -1.54
H 3.36 -2.09 0.13
H 0.68 -1.40 -1.16
H 0.93 -2.69 0.00
H 1.44 -1.12 1.77
H -0.52 0.22 1.98
H -1.66 -1.83 1.74
H -1.20 -2.01 0.06
H -3.04 0.19 1.07
H -3.61 -1.28 0.30
H -3.22 0.83 -1.22
H -2.72 -0.76 -1.80